**Acidities of O=CC(CO)c1ccncc1 (computed, gas phase, 298.15 K, ±0.02 eV)**

ion formed: atom; deprotonation enthalpy (eV)
O=C[C-](CO)c1ccncc1: C; 14.505
O=CC(C[O-])c1ccncc1: O; 15.512